Computed geometry (isolated molecules, Å, at the energy minimum)

CCC(=O)CC, C5H10O

Rotational constants (GHz): 8.987, 1.975, 1.686

16
CCC(=O)CC C5H10O
H 1.4441 0.1242 -1.2900
H -1.0640 1.9618 1.8070
C -0.5874 1.0836 2.2363
C 0.6456 -0.5921 -1.0782
H 1.1940 1.1554 1.0020
H 0.8764 -0.4150 1.6792
H -0.0726 1.3780 3.1489
H 0.6196 -1.4410 -3.0599
H -1.3759 0.3801 2.4940
O -1.4511 0.1862 -0.2467
H -0.5542 -0.1428 -2.8128
C 0.3852 0.4632 1.2515
C -0.2664 0.0350 -0.0458
H -0.8565 -1.7283 -2.1307
C -0.0764 -1.0020 -2.3475
H 1.1395 -1.4464 -0.6074

COC(=O)CBSC, C4H9BO2S

Rotational constants (GHz): 3.139, 0.938, 0.823

17
COC(=O)CBSC C4H9BO2S
H -1.0434 2.0944 -1.2714
B -0.5027 1.1964 -0.7068
H -2.4210 0.6692 -2.6311
O 2.3744 0.1083 0.7895
H 1.9683 -1.4192 2.8623
H 1.1209 2.2907 0.2655
C 1.2159 0.3285 1.0361
H -0.2207 1.8755 1.3270
H 1.4740 -2.2491 1.3784
H -1.2242 -0.2021 -3.6176
H 0.3797 -2.2329 2.7897
C 0.4260 1.4946 0.5319
O 0.4544 -0.4892 1.7869
S -0.7813 -0.4508 -1.2665
C 1.1214 -1.6743 2.2308
H -2.5030 -1.0986 -2.7810
C -1.8387 -0.2415 -2.7236